Computed geometry and vibrations of N#Cc1ccc(C(=O)CCC(=O)CC(=O)O)cc1, C13H11NO4 (gas phase, Å, at the energy minimum):

29
N#Cc1ccc(C(=O)CCC(=O)CC(=O)O)cc1 C13H11NO4
N 4.76 1.77 5.01
C 4.02 1.49 4.16
C 3.10 1.13 3.12
C 2.48 -0.12 3.14
C 1.60 -0.47 2.12
C 1.34 0.43 1.09
C 0.39 0.10 -0.02
O 0.15 0.92 -0.88
C -0.25 -1.27 -0.05
C -1.16 -1.41 -1.25
C -2.32 -0.44 -1.16
O -2.85 -0.19 -0.10
C -2.79 0.23 -2.43
C -3.23 -0.75 -3.49
O -3.19 -1.94 -3.40
O -3.69 -0.11 -4.58
C 1.96 1.68 1.08
C 2.84 2.03 2.09
H 2.70 -0.81 3.94
H 1.13 -1.44 2.15
H 0.53 -2.03 -0.06
H -0.82 -1.41 0.87
H -1.59 -2.42 -1.29
H -0.62 -1.26 -2.18
H -1.97 0.82 -2.83
H -3.61 0.91 -2.20
H -3.95 -0.79 -5.20
H 1.73 2.36 0.27
H 3.32 3.00 2.08

Frequencies (harmonic, cm-1): 17, 27, 30, 41, 59, 80, 93, 106, 142, 184, 202, 243, 288, 320, 356, 393, 406, 407, 459, 490, 520, 530, 547, 566, 572, 616, 651, 660, 709, 721, 746, 782, 801, 849, 865, 878, 926, 969, 982, 988, 1006, 1019, 1039, 1068, 1127, 1152, 1160, 1197, 1212, 1218, 1220, 1240, 1270, 1304, 1318, 1336, 1387, 1402, 1411, 1435, 1449, 1451, 1465, 1543, 1609, 1657, 1739, 1778, 1813, 2282, 3050, 3062, 3073, 3096, 3124, 3130, 3204, 3206, 3218, 3219, 3768
Zero-point energy: 136.8 kcal/mol
Entropy at 298.15 K (vibrations below 60 cm^-1 counted as 60): 557.9 J/(mol K)
Rotational constants (GHz): 1.737, 0.137, 0.133